Computed electron affinities of radicals (isolated molecules, 298.15 K, from a machine-learned potential, ±0.6 kcal/mol):

radical,anion,electron affinity (kcal/mol)
CC(C)(C)C1CCN([S])CC1,CC(C)(C)C1CCN([S-])CC1,31.0
COc1ccc(CNC(=O)[CH]C(C)(C)C)cc1,COc1ccc(CNC(=O)[CH-]C(C)(C)C)cc1,38.9
C=CC(C#CC)[N]C=CBr,C=CC(C#CC)[N-]C=CBr,42.7
[CH2]C(=O)Nc1cccc(CCSC)c1,[CH2-]C(=O)Nc1cccc(CCSC)c1,46.4
CSCSSCc1ccc([NH])cc1,CSCSSCc1ccc([NH-])cc1,48.7
NC(=O)c1cccc([N]Cc2ccccc2)c1,NC(=O)c1cccc([N-]Cc2ccccc2)c1,49.6
CN([CH]C(=O)O)C(=O)CCO,CN([CH-]C(=O)O)C(=O)CCO,51.0
COC(=O)[CH]N(C)C(=O)CS(C)(=O)=O,COC(=O)[CH-]N(C)C(=O)CS(C)(=O)=O,56.0
[CH2]S(=O)(=O)CC(=O)N(C)CC(=O)OC,[CH2-]S(=O)(=O)CC(=O)N(C)CC(=O)OC,57.0
CN(CC(=O)O)C(=O)[CH]CO,CN(CC(=O)O)C(=O)[CH-]CO,64.1
CSCCc1cccc([N]C(C)=O)c1,CSCCc1cccc([N-]C(C)=O)c1,64.4
CN(CC(=O)O)C(=O)CC[O],CN(CC(=O)O)C(=O)CC[O-],64.6
COc1ccc(C[N]C(=O)CC(C)(C)C)cc1,COc1ccc(C[N-]C(=O)CC(C)(C)C)cc1,66.6
COC(=O)CN(C)C(=O)[CH]S(C)(=O)=O,COC(=O)CN(C)C(=O)[CH-]S(C)(=O)=O,67.9
[NH]C(=O)c1cccc(NCc2ccccc2)c1,[NH-]C(=O)c1cccc(NCc2ccccc2)c1,69.4
CN(CC([O])=O)C(=O)CCO,CN(CC(=O)[O-])C(=O)CCO,94.8